Calculated conformers (isolated molecules, atoms numbered as in the SMILES, hydrogens last, ±0.1 kcal/mol)

**COC(=O)C/C=C/C=O**

conformer: shape | ΔE (kcal/mol)
- 1: C1-O2-C3-O4 -1°; O2-C3-C5-C6 163°; C3-C5-C6-C7 -135°; C6-C7-C8-O9 179° | 0.00
- 2: C1-O2-C3-O4 0°; O2-C3-C5-C6 -49°; C3-C5-C6-C7 -120°; C6-C7-C8-O9 -180° | 0.58

**COC(=O)C/C=C\CN**

- 1: C1-O2-C3-O4 -1°; O2-C3-C5-C6 150°; C3-C5-C6-C7 80°; C6-C7-C8-N9 -105°; C7-C8-N9-H19 -61° | 0.00
- 2: C1-O2-C3-O4 -1°; O2-C3-C5-C6 150°; C3-C5-C6-C7 76°; C6-C7-C8-N9 -111°; C7-C8-N9-H19 68° | 0.19
- 3: C1-O2-C3-O4 2°; O2-C3-C5-C6 76°; C3-C5-C6-C7 95°; C6-C7-C8-N9 129°; C7-C8-N9-H19 175° | 0.97
- 4: C1-O2-C3-O4 0°; O2-C3-C5-C6 -175°; C3-C5-C6-C7 139°; C6-C7-C8-N9 -126°; C7-C8-N9-H19 64° | 1.02
- 5: C1-O2-C3-O4 0°; O2-C3-C5-C6 -172°; C3-C5-C6-C7 122°; C6-C7-C8-N9 123°; C7-C8-N9-H19 177° | 1.31

**COC(=O)C/C=C/CO**

- 1: C1-O2-C3-O4 0°; O2-C3-C5-C6 -169°; C3-C5-C6-C7 126°; C6-C7-C8-O9 118°; C7-C8-O9-H19 -57° | 0.00
- 2: C1-O2-C3-O4 0°; O2-C3-C5-C6 169°; C3-C5-C6-C7 -127°; C6-C7-C8-O9 120°; C7-C8-O9-H19 -56° | 0.26
- 3: C1-O2-C3-O4 1°; O2-C3-C5-C6 100°; C3-C5-C6-C7 -119°; C6-C7-C8-O9 120°; C7-C8-O9-H19 -57° | 0.65